**Isomers, calculated (isolated molecules, 298.15 K)**

C16H29NO3Si (±0.04 eV):

isomer: enthalpy above the lowest of these (eV)
CO[C@@](C[Si](C)(C)C)(c1ccccc1)[C@H](CCO)[C@@H](N)O: 0.000
CO[C@@H]1C[C@@H]2C[C@](C#N)(CCO)CCC[C@]2([Si](C)(C)C)O1: 0.161
C[Si](C)(C)[C@@]1(C(=O)C[C@@H]2CCO[C@H](CO)C2)C[C@@H]2C[C@@H]2N1: 0.649

C18H27N (±0.013 eV):

Cc1ccc([C@@H](C)[C@@H]2CNC[C@@H]3CCCC[C@@H]32)cc1: 0.000
Cc1ccc([C@@H](C)[C@@H]2CNC[C@H]3CCCC[C@H]32)cc1: 0.039
Cc1ccc([C@@H](C)[C@@H]2CNC[C@@H]3CCCC[C@H]32)cc1: 0.178
Cc1ccc([C@@H](C)[C@H]2CNC[C@@H]3CCCC[C@@H]32)cc1: 0.221

C15H23NO4S2 (±0.014 eV):

O=C(N[C@@H]1COC[C@H]2CCCSC[C@@H]21)OC(=O)[C@@H]1CCSC1: 0.000
O=C(N[C@@H]1COC[C@@H]2CCCSC[C@H]21)OC(=O)[C@H]1CCSC1: 0.007
O=C(N[C@@H]1COC[C@@H]2CCCSC[C@H]21)OC(=O)[C@@H]1CCSC1: 0.052
O=C(N[C@@H]1COC[C@@H]2CCCSC[C@@H]21)OC(=O)[C@@H]1CCSC1: 0.141

C8H13NO2S (±0.01 eV):

CC(=O)[C@@]12CNCC[C@@H]1CSO2: 0.000
CC(=O)[C@@]12CNCC[C@H]1CSO2: 0.175

C9H17BN2O4 (±0.011 eV):

CC(=O)N1CCC[C@@H](/C=N\OB(O)O)CC1: 0.000
CC(=O)N1CCC[C@@H](/C=N/OB(O)O)CC1: 0.049

C13H27N3O (±0.012 eV):

NN[C@@H]1CCC[C@H](OCC2CCCC2)NCC1: 0.000
NN[C@@H]1CCC[C@@H](OCC2CCCC2)NCC1: 0.037

C10H13NO4 (±0.011 eV):

COC(=O)[C@@H]1CC[C@@H](C#N)[C@@H](C(=O)O)C1: 0.000
COC(=O)[C@@H]1CC[C@@H](C#N)[C@H](C(=O)O)C1: 0.006
COC(=O)[C@@H]1CC[C@H](C#N)[C@@H](C(=O)O)C1: 0.007
COC(=O)[C@@H]1CC[C@H](C#N)[C@H](C(=O)O)C1: 0.036

C5H12N2O4S (±0.02 eV):

CS(=O)(=O)CNC(=O)NCCO: 0.000
CS(=O)(=O)CNC(=O)OCCN: 0.211
CS(=O)(=O)OCC(=O)NCCN: 0.313
CC(=O)OCNS(=O)(=O)CCN: 0.314
CS(=O)(=O)COC(=O)NCCN: 0.344
COCNC(=O)NCS(C)(=O)=O: 0.402
COCNS(=O)(=O)CNC(C)=O: 0.602
COCS(=O)(=O)NCNC(C)=O: 0.689